**Bond strengths, calculated (gas phase, 298.15 K, some bonds left out, ±2 kJ/mol)**

**O=CC1CNC1=O**

bond: radicals formed; bond dissociation enthalpy (kJ/mol)
C-C: formyl radical ([CH]=O) + O=C1[CH]CN1; 349
C-H: O=[C]C1CNC1=O + hydrogen atom ([H]); 380
C-H: O=C[C]1CNC1=O + hydrogen atom ([H]); 394
C-H: O=CC1[CH]NC1=O + hydrogen atom ([H]); 415
N-H: O=CC1C[N]C1=O + hydrogen atom ([H]); 454

**NC(=O)c1cnc(CO)cn1**

C-H: NC(=O)c1cnc([CH]O)cn1 + hydrogen atom ([H]); 324
C-O: [CH2]c1cnc(C(N)=O)cn1 + hydroxyl radical ([OH]); 346
C-C: NC(=O)c1cn[c]cn1 + [CH2]O; 409
C-C: N[C]=O + OCc1cn[c]cn1; 419
C-N: amino radical ([NH2]) + O=[C]c1cnc(CO)cn1; 439
O-H: NC(=O)c1cnc(C[O])cn1 + hydrogen atom ([H]); 445
C-H: NC(=O)c1cnc(CO)[c]n1 + hydrogen atom ([H]); 451
C-H: NC(=O)c1[c]nc(CO)cn1 + hydrogen atom ([H]); 464

**CC(=O)Oc1cc(S(C)(=O)=O)cc(N(C)C)n1**

C-S: CC(=O)Oc1cc([S](=O)=O)cc(N(C)C)n1 + methyl radical ([CH3]); 303
C-N: C[N]c1cc(S(C)(=O)=O)cc(OC(C)=O)n1 + methyl radical ([CH3]); 318
C-O: acetyl radical (C[C]=O) + CN(C)c1cc(S(C)(=O)=O)cc([O])n1; 327
C-S: CC(=O)Oc1c[c]cc(N(C)C)n1 + C[S](=O)=O; 343
C-H: [CH2]N(C)c1cc(S(C)(=O)=O)cc(OC(C)=O)n1 + hydrogen atom ([H]); 381
C-C: methyl radical ([CH3]) + CN(C)c1cc(S(C)(=O)=O)cc(O[C]=O)n1; 387
C-O: CC([O])=O + CN(C)c1cc(S(C)(=O)=O)c[c]n1; 412
C-H: [CH2]C(=O)Oc1cc(S(C)(=O)=O)cc(N(C)C)n1 + hydrogen atom ([H]); 413
C-N: CC(=O)Oc1cc(S(C)(=O)=O)c[c]n1 + C[N]C; 416
C-H: [CH2]S(=O)(=O)c1cc(OC(C)=O)nc(N(C)C)c1 + hydrogen atom ([H]); 438
C-H: CC(=O)Oc1cc(S(C)(=O)=O)[c]c(N(C)C)n1 + hydrogen atom ([H]); 478
C-H: CC(=O)Oc1[c]c(S(C)(=O)=O)cc(N(C)C)n1 + hydrogen atom ([H]); 486

**O=CC=CC=Cc1ccc(F)cc1**

C-H: O=[C]C=CC=Cc1ccc(F)cc1 + hydrogen atom ([H]); 378
C-H: O=CC=[C]C=Cc1ccc(F)cc1 + hydrogen atom ([H]); 414
C-C: formyl radical ([CH]=O) + [CH]=CC=Cc1ccc(F)cc1; 415
C-H: O=CC=C[C]=Cc1ccc(F)cc1 + hydrogen atom ([H]); 419
C-H: O=CC=CC=[C]c1ccc(F)cc1 + hydrogen atom ([H]); 443
C-H: O=CC=CC=Cc1[c]cc(F)cc1 + hydrogen atom ([H]); 470
C-H: O=C[C]=CC=Cc1ccc(F)cc1 + hydrogen atom ([H]); 474
C-H: O=CC=CC=Cc1c[c]c(F)cc1 + hydrogen atom ([H]); 482
C-C: [CH]=CC=CC=O + Fc1cc[c]cc1; 499
C-C: [CH]=CC=O + [CH]=Cc1ccc(F)cc1; 500
C-F: O=CC=CC=Cc1cc[c]cc1 + fluorine atom ([F]); 530

**C=Cc1cc(-c2ccccc2)ccc1C(=O)O**

C-H: C=[C]c1cc(-c2ccccc2)ccc1C(=O)O + hydrogen atom ([H]); 427
C-C: C=Cc1[c]ccc(-c2ccccc2)c1 + O=[C]O; 434
C-O: C=Cc1cc(-c2ccccc2)ccc1[C]=O + hydroxyl radical ([OH]); 451
O-H: C=Cc1cc(-c2ccccc2)ccc1C([O])=O + hydrogen atom ([H]); 452
C-H: [CH]=Cc1cc(-c2ccccc2)ccc1C(=O)O + hydrogen atom ([H]); 464
C-H: C=Cc1[c]c(-c2ccccc2)ccc1C(=O)O + hydrogen atom ([H]); 470
C-H: C=Cc1cc(-c2[c]cccc2)ccc1C(=O)O + hydrogen atom ([H]); 471
C-H: C=Cc1cc(-c2c[c]ccc2)ccc1C(=O)O + hydrogen atom ([H]); 472
C-H: C=Cc1cc(-c2cc[c]cc2)ccc1C(=O)O + hydrogen atom ([H]); 473
C-H: C=Cc1cc(-c2ccccc2)[c]cc1C(=O)O + hydrogen atom ([H]); 473
C-H: C=Cc1cc(-c2ccccc2)c[c]c1C(=O)O + hydrogen atom ([H]); 474
C-C: vinyl radical ([CH]=C) + O=C(O)c1[c]cc(-c2ccccc2)cc1; 477
C-C: C=Cc1c[c]ccc1C(=O)O + phenyl radical ([c]1ccccc1); 495

**c1cc(CCCC2CCCN2)ncn1**

C-C: [CH2]c1ccncn1 + [CH2]CC1CCCN1; 335
C-C: [CH2]CCc1ccncn1 + [CH]1CCCN1; 344
C-H: [CH](CCC1CCCN1)c1ccncn1 + hydrogen atom ([H]); 371
C-H: c1cc(CCC[C]2CCCN2)ncn1 + hydrogen atom ([H]); 374
C-C: [CH2]Cc1ccncn1 + [CH2]C1CCCN1; 378
C-H: [CH]1CCC(CCCc2ccncn2)N1 + hydrogen atom ([H]); 385
N-H: c1cc(CCCC2CCC[N]2)ncn1 + hydrogen atom ([H]); 386
C-H: [CH]1CNC(CCCc2ccncn2)C1 + hydrogen atom ([H]); 407
C-H: [CH]1CCNC1CCCc1ccncn1 + hydrogen atom ([H]); 409
C-H: [CH](Cc1ccncn1)CC1CCCN1 + hydrogen atom ([H]); 416
C-H: [CH](CCc1ccncn1)C1CCCN1 + hydrogen atom ([H]); 417
C-C: [c]1ccncn1 + [CH2]CCC1CCCN1; 419
C-H: [c]1cc(CCCC2CCCN2)ncn1 + hydrogen atom ([H]); 446
C-H: [c]1nccc(CCCC2CCCN2)n1 + hydrogen atom ([H]); 453
C-H: [c]1cncnc1CCCC1CCCN1 + hydrogen atom ([H]); 474

**COOCCCCl**

O-O: methoxy radical (C[O]) + [O]CCCCl; 162
C-O: methyl radical ([CH3]) + [O]OCCCCl; 281
C-O: CO[O] + [CH2]CCCl; 292
C-Cl: [CH2]CCOOC + chlorine atom ([Cl]); 357
C-C: [CH2]COOC + [CH2]Cl; 379
C-H: COOCC[CH]Cl + hydrogen atom ([H]); 411
C-H: COOC[CH]CCl + hydrogen atom ([H]); 416

**COc1ccsn1**

C-O: methyl radical ([CH3]) + [O]c1ccsn1; 290
C-H: [CH2]Oc1ccsn1 + hydrogen atom ([H]); 414
C-O: methoxy radical (C[O]) + [c]1ccsn1; 440
C-H: COc1c[c]sn1 + hydrogen atom ([H]); 489
C-H: COc1[c]csn1 + hydrogen atom ([H]); 492